Electron affinities of radicals (computed, gas phase, 298.15 K, machine-learned potential, ±1.8 kJ/mol)

radical           anion              electron affinity (kJ/mol)
[CH2]C(=O)NC(O)S  [CH2-]C(=O)NC(O)S  222.6
C=C(C)C(O)[S]     C=C(C)C(O)[S-]     248.1
CC(=O)NC(O)[S]    CC(=O)NC(O)[S-]    292.1
CC(=O)[N]C(O)S    CC(=O)[N-]C(O)S    322.6